Geometry, computed (isolated molecules, Å, at the energy minimum):

25
C5H10N4O5S
N 0.449 -0.404 -0.889
H 2.850 -1.129 0.428
O 1.765 2.708 -0.550
O 1.068 0.649 -0.169
N 0.709 -2.749 -1.057
H 1.298 1.405 -2.064
H -2.295 1.162 -1.527
S -1.224 0.952 1.894
H -2.771 -0.060 0.436
H -0.216 -3.463 -2.499
C -0.987 -0.257 -0.810
H -1.055 3.109 1.406
C 1.950 -1.691 0.673
H 2.213 -2.729 0.850
C 0.983 -1.651 -0.462
H 1.506 -1.253 1.563
H 0.436 2.320 1.233
N -0.456 2.356 1.706
N -1.486 1.094 -0.924
C 1.401 1.670 -1.008
O -2.447 1.246 2.568
O -0.166 -2.572 -2.148
H -1.456 -1.054 -1.366
O -0.296 0.005 2.417
C -1.772 0.336 0.300

Structure: C/C(=N/O)N(OC=O)[C@@H]1N[C@@H]1S(N)(=O)=O

25
C5H10N4O5S
O -1.925 -1.510 -0.518
O -3.048 -1.669 1.697
H -1.303 1.510 -3.566
N -0.644 0.835 2.083
C 1.442 -0.341 -2.167
C 2.496 0.038 1.097
O 2.222 -1.106 1.300
H -0.643 2.208 0.366
H 3.411 0.540 1.424
C -0.525 1.176 0.672
N -0.497 1.171 -1.930
S -1.925 -1.313 0.893
H 2.135 0.301 -2.707
H 0.916 -0.952 -2.899
C -1.705 0.443 1.157
H -2.660 0.952 1.176
H 0.245 -1.758 1.100
H -0.616 -2.007 2.517
N -0.634 -2.062 1.508
O 1.763 0.945 0.413
O -0.500 1.045 -3.320
H 1.990 -0.985 -1.487
C 0.445 0.477 -1.422
H -0.919 1.648 2.620
N 0.480 0.412 -0.007

Structure: C/C(=N\O)N(OC=O)[C@@H]1N[C@@H]1S(N)(=O)=O

18
C4H5F2N5O2
H -0.489 0.503 -2.652
H 0.152 -1.095 -2.283
F -1.796 1.655 -0.756
N -0.369 0.174 0.156
C 0.631 0.388 -0.836
N 0.944 -1.392 1.373
N 1.755 0.924 -0.551
C -0.099 -0.629 1.237
N -0.946 -0.700 2.324
F -2.284 -0.443 -0.966
C -1.729 0.471 -0.124
O 1.846 1.295 0.785
H -2.311 0.492 0.790
H 2.739 1.643 0.840
H 1.247 0.194 -2.840
O 0.762 -1.952 2.608
C 0.368 -0.028 -2.243
N -0.420 -1.501 3.139

Structure: C/C(=N/O)N(c1nnon1)C(F)F

18
C4H5F2N5O2
H 3.322 -1.279 1.292
N -3.298 -0.062 -1.417
F 0.252 1.712 -2.351
O -3.210 -0.872 -0.300
C 0.150 0.252 1.946
N -0.001 0.337 -0.554
C 0.715 -0.065 0.602
H 1.774 0.720 -1.519
C 0.725 0.601 -1.758
H 0.923 0.737 2.539
C -1.325 -0.034 -0.655
N 1.842 -0.623 0.385
O 2.510 -0.861 1.589
F 0.574 -0.404 -2.647
N -2.173 0.451 -1.631
H -0.140 -0.662 2.459
N -1.927 -0.851 0.159
H -0.714 0.903 1.862

Structure: C/C(=N\O)N(c1nnon1)C(F)F

20
C4H7BN4O4
N -1.422 1.225 -1.640
H 0.594 -2.866 2.392
H 0.311 -1.156 2.718
O -0.127 3.442 0.738
H -1.981 -0.886 -2.374
C -0.526 2.401 -0.006
H 0.331 3.093 1.509
O -1.584 -1.564 -1.818
C 0.863 -1.589 0.729
N 1.897 -1.252 0.064
N -0.328 1.144 0.327
O 1.550 -1.068 -1.292
H 2.371 -0.757 -1.678
H 1.975 -1.752 2.518
C 0.948 -1.858 2.184
H -1.537 3.318 -1.801
O -0.353 -1.790 0.171
B -0.885 -1.007 -0.818
C -1.211 2.465 -1.236
N -0.884 0.456 -0.688

Structure: C/C(=N/O)OB(O)n1ncc(O)n1

37
C15H16N2O3S
H -2.031 0.691 -1.353
C -0.292 0.726 0.820
C 0.516 0.125 2.950
N 0.721 -0.395 5.107
C -1.750 -1.735 -2.624
C -0.760 1.108 -3.022
H -2.830 0.709 3.116
C 0.800 0.352 1.603
H -2.404 1.133 0.725
C -0.750 0.242 3.508
H -1.563 -2.810 -2.584
H -2.782 -1.571 -2.305
H -2.291 -1.770 -4.722
O 3.576 -0.737 -0.365
H 0.255 0.897 -3.359
C -0.997 0.492 -1.652
C -0.079 1.116 -0.619
H -0.872 2.190 -2.988
C -0.526 -0.104 4.878
H 4.143 0.220 1.872
O 1.407 -0.260 3.889
C -1.594 -1.258 -4.060
C -0.796 -1.030 -1.667
H 3.682 1.636 0.936
H 3.034 1.418 2.573
C -1.835 0.606 2.708
H -0.925 -1.426 -0.658
N 2.255 -0.651 0.089
C 2.167 0.165 1.072
C 3.325 0.905 1.661
H -0.583 -1.453 -4.421
H -1.226 -0.151 5.696
H 3.509 -1.386 -1.069
C -1.588 0.834 1.368
H 0.239 -1.239 -1.949
S -1.945 0.505 -4.241
O 0.790 1.907 -0.913

Structure: C/C(=N\O)c1c(C(=O)[C@@H]2CCCSC2)ccc2cnoc12